Reaction energies (computed, isolated molecules, 298.15 K, ±0.8 kcal/mol)

reaction,type,ΔH (kcal/mol)
NCCOC(=O)c1cccc(CO)c1 + ClCl = NCCOC(=O)c1cccc(C(O)Cl)c1 + Cl,chlorination of a saturated carbon,-32.7
NCCOC(=O)c1cccc(CO)c1 + ClCl = NCC(Cl)OC(=O)c1cccc(CO)c1 + Cl,chlorination of a saturated carbon,-30.7
NCCOC(=O)c1cccc(N)c1 + ClCl = Nc1cccc(C(=O)OCC(N)Cl)c1 + Cl,chlorination of a saturated carbon,-34.9
NCCOC(=O)c1cccc(N)c1 + ClCl = NCC(Cl)OC(=O)c1cccc(N)c1 + Cl,chlorination of a saturated carbon,-31.2
NCCOC(=O)c1cccc(O)c1 + O[N+](=O)[O-] = NCCOC(=O)c1cc(O)cc([N+](=O)[O-])c1 + O,nitration of the aromatic ring with nitric acid,-29.4
NCCOC(=O)c1cccc(O)c1 + ClCl = NCC(Cl)OC(=O)c1cccc(O)c1 + Cl,chlorination of a saturated carbon,-29.8
NCCOC(=O)c1cccc(S)c1 + ClCl = NCC(Cl)OC(=O)c1cccc(S)c1 + Cl,chlorination of a saturated carbon,-30.6
NCCOC(=O)c1cccc(S)c1 + C = CCOC(=O)c1cccc(S)c1 + CN,exchange of groups with methane,4.5
NCCOC(=O)c1ccccc1 + O = NCCO + O=C(O)c1ccccc1,hydrolysis of the C(=O)-O bond,2.7
NCCOC(=O)c1ccccc1 + ClCl = NCC(Cl)OC(=O)c1ccccc1 + Cl,chlorination of a saturated carbon,-30.7
NCOC(=O)c1cccc(-c2ccccc2)c1 + O[N+](=O)[O-] = NCOC(=O)c1cccc(-c2ccc([N+](=O)[O-])cc2)c1 + O,nitration of the aromatic ring with nitric acid,-29.1
NCOC(=O)c1cccc(-c2ccccc2)c1 + C = Cc1cccc(-c2ccccc2)c1 + NCOC=O,exchange of groups with methane,11.5
NCOC(=O)c1cccc(Br)c1 + O = NCO + O=C(O)c1cccc(Br)c1,hydrolysis of the C(=O)-O bond,4.3
NCOC(=O)c1cccc(Br)c1 + O[N+](=O)[O-] = NCOC(=O)c1cccc(Br)c1[N+](=O)[O-] + O,nitration of the aromatic ring with nitric acid,-20.6
NCOC(=O)c1cccc(C(N)=O)c1 + ClCl = NCOC(=O)c1cc(Cl)cc(C(N)=O)c1 + Cl,chlorination of the aromatic ring,-27.4
NCOC(=O)c1cccc(C(N)=O)c1 + O[N+](=O)[O-] = NCOC(=O)c1cc(C(N)=O)cc([N+](=O)[O-])c1 + O,nitration of the aromatic ring with nitric acid,-27.4